Heats of reaction, calculated (gas phase, 298.15 K, ±0.4 to 1 kcal/mol):

reaction,reaction enthalpy (kcal/mol),ΔG (kcal/mol)
CC#CNC(=O)NC(C)Cl ⇌ C=CNC(=O)NC#CC + Cl,15.0,4.1
C=CNC(=O)NC#CCCl + Cl ⇌ C=CNC(=O)NC#CC + ClCl,24.5,23.4
Oc1ccc(Cl)c(OCBr)c1 + Cl ⇌ Oc1cccc(OCBr)c1 + ClCl,26.5,26.1
Oc1cccc(OC(Cl)Br)c1 + Cl ⇌ Oc1cccc(OCBr)c1 + ClCl,25.0,24.2
NC1(Cl)CCC(O)CC1 + Cl ⇌ NC1CCC(O)CC1 + ClCl,37.6,36.7
NC1CCC(=O)CC1 + [H][H] ⇌ NC1CCC(O)CC1,-15.0,-6.1
CO + NCc1cccc(C(=O)OCC(=O)O)c1 ⇌ COC(=O)COC(=O)c1cccc(CN)c1 + O,-5.2,-3.8
NCc1cccc(C(=O)OCC(=O)OCCl)c1 + Cl ⇌ COC(=O)COC(=O)c1cccc(CN)c1 + ClCl,26.7,25.7
CS(=O)(=O)CC(O)C1CC1CCO ⇌ CS(=O)(=O)C=CC1CC1CCO + O,10.1,-0.2
CS(=O)(=O)C=CC1CC1CC=O + [H][H] ⇌ CS(=O)(=O)C=CC1CC1CCO,-18.0,-7.6
CC(=O)O + NC(=O)c1oc(O)cc1Cl ⇌ CC(=O)Oc1cc(Cl)c(C(N)=O)o1 + O,3.6,4.9
CC(=O)Oc1cc(Cl)c(C)o1 + NC=O ⇌ CC(=O)Oc1cc(Cl)c(C(N)=O)o1 + C,-5.4,-3.3
CS(=O)(=O)CNC(=O)O + NC[N+](=O)[O-] ⇌ CS(=O)(=O)CNC(=O)NC[N+](=O)[O-] + O,-4.1,-1.7
CS(=O)(=O)CNC(=O)NCN + 2 O ⇌ CS(=O)(=O)CNC(=O)NC[N+](=O)[O-] + 3 [H][H],105.7,102.1
CN=C(C)c1cnc(Cl)cn1 + O ⇌ CC(=O)c1cnc(Cl)cn1 + CN,2.2,1.2
CN=C(C)CC(=O)N(C)CC1CC1 + O ⇌ CC(=O)CC(=O)N(C)CC1CC1 + CN,1.0,-0.1
CC=O + CCC(=O)N(C)CC1CC1 ⇌ CC(=O)CC(=O)N(C)CC1CC1 + C,-9.4,-7.0
CP(C)CC(=O)Nc1ccnc([N+](=O)[O-])c1S(C)(=O)=O + O ⇌ CP(C)CC(=O)Nc1ccncc1S(C)(=O)=O + O[N+](=O)[O-],21.9,19.6
CP(C)CC(=O)Nc1cc(Cl)ncc1S(C)(=O)=O + Cl ⇌ CP(C)CC(=O)Nc1ccncc1S(C)(=O)=O + ClCl,29.9,28.9
COC + [C-]#[N+]CC ⇌ [C-]#[N+]CCOC + C,-4.4,-3.2
COCCC#N ⇌ [C-]#[N+]CCOC,23.2,22.9